Molecules relaxed and distorted: computed positions (Å); atoms in the order of the SMILES, hydrogens last

C=C/C=C(/C)c1ccc(C#N)cc1:

Relaxed:
atom x y z
C1 0.668 0.432 3.797
C2 0.387 0.330 2.491
C3 -0.837 -0.278 1.998
C4 -1.181 -0.461 0.708
C5 -2.524 -1.022 0.335
C6 -0.274 -0.132 -0.416
C7 -0.716 0.671 -1.473
C8 0.119 0.973 -2.537
C9 1.416 0.460 -2.567
C10 2.283 0.768 -3.667
N11 2.983 1.016 -4.556
C12 1.868 -0.356 -1.529
C13 1.025 -0.646 -0.467
H14 -0.008 0.044 4.548
H15 1.576 0.906 4.141
H16 1.083 0.735 1.767
H17 -1.552 -0.579 2.756
H18 -2.412 -1.913 -0.283
H19 -3.105 -0.303 -0.244
H20 -3.096 -1.280 1.224
H21 -1.718 1.076 -1.456
H22 -0.225 1.605 -3.344
H23 2.870 -0.758 -1.562
H24 1.369 -1.288 0.332

1.843 eV higher:
atom x y z
C1 0.669 0.506 3.760
C2 0.394 0.279 2.527
C3 -0.814 -0.171 1.969
C4 -1.151 -0.465 0.673
C5 -2.434 -0.992 0.348
C6 -0.250 -0.162 -0.454
C7 -0.712 0.601 -1.452
C8 0.144 0.985 -2.495
C9 1.449 0.406 -2.596
C10 2.253 0.811 -3.727
N11 2.965 0.998 -4.505
C12 1.907 -0.389 -1.538
C13 1.029 -0.584 -0.479
H14 0.034 0.073 4.506
H15 1.558 0.933 4.198
H16 1.033 0.751 1.794
H17 -1.540 -0.647 2.769
H18 -2.370 -1.845 -0.286
H19 -3.083 -0.323 -0.265
H20 -3.075 -1.274 1.250
H21 -1.781 1.060 -1.434
H22 -0.233 1.643 -3.333
H23 2.917 -0.754 -1.560
H24 1.444 -1.249 0.364

N#CC[C@H](CN)CCCO:

0.418 eV higher:
atom x y z
N1 2.169 3.528 0.382
C2 1.156 3.014 0.162
C3 -0.094 2.308 -0.114
C4 0.070 0.787 0.012
C5 1.082 0.268 -1.016
N6 1.849 -0.864 -0.474
C7 -1.314 0.145 -0.137
C8 -1.374 -1.381 -0.140
C9 -1.096 -2.039 1.202
O10 0.208 -1.799 1.690
H11 -0.426 2.575 -1.120
H12 -0.853 2.663 0.583
H13 0.458 0.572 1.008
H14 1.741 1.082 -1.331
H15 0.553 -0.077 -1.907
H16 2.365 -1.321 -1.215
H17 2.458 -0.553 0.099
H18 -1.960 0.520 0.662
H19 -1.743 0.509 -1.077
H20 -2.378 -1.681 -0.450
H21 -0.689 -1.787 -0.887
H22 -1.791 -1.655 1.952
H23 -1.277 -3.116 1.112
H24 0.803 -1.743 0.925

Relaxed:
atom x y z
N1 2.169 3.528 0.382
C2 1.156 3.014 0.162
C3 -0.094 2.308 -0.114
C4 0.070 0.787 0.012
C5 1.082 0.268 -1.016
N6 1.849 -0.864 -0.474
C7 -1.314 0.145 -0.137
C8 -1.374 -1.381 -0.140
C9 -1.096 -2.039 1.202
O10 0.208 -1.799 1.690
H11 -0.426 2.575 -1.120
H12 -0.853 2.663 0.583
H13 0.458 0.572 1.008
H14 1.741 1.082 -1.331
H15 0.553 -0.077 -1.907
H16 2.365 -1.321 -1.215
H17 2.540 -0.511 0.176
H18 -1.960 0.520 0.662
H19 -1.743 0.509 -1.077
H20 -2.378 -1.681 -0.450
H21 -0.689 -1.787 -0.887
H22 -1.791 -1.655 1.952
H23 -1.277 -3.116 1.112
H24 0.803 -1.743 0.925

O=C1C[C@H](Br)C(=O)N1:

2.208 eV higher:
atom x y z
O1 0.587 1.428 2.021
C2 0.337 0.586 0.878
C3 -0.491 1.031 -0.136
C4 -0.510 -0.258 -0.947
Br5 -2.211 -1.184 -0.827
C6 0.546 -1.154 -0.306
O7 0.967 -2.198 -0.722
N8 0.939 -0.526 0.861
H9 -0.023 1.844 -0.692
H10 -1.473 1.363 0.186
H11 -0.312 -0.138 -2.006
H12 1.602 -0.936 1.499

Relaxed:
atom x y z
O1 0.587 1.428 2.021
C2 0.380 0.726 1.069
C3 -0.491 1.031 -0.136
C4 -0.510 -0.258 -0.947
Br5 -2.211 -1.184 -0.827
C6 0.546 -1.154 -0.306
O7 0.967 -2.198 -0.722
N8 0.939 -0.526 0.861
H9 -0.023 1.844 -0.692
H10 -1.473 1.363 0.186
H11 -0.312 -0.138 -2.006
H12 1.602 -0.936 1.499